## Heats of reaction (computed, isolated molecules, 298.15 K, machine-learned potential, ±2 kJ/mol)

reaction,ΔH (kJ/mol),ΔG (kJ/mol)
CCOC1(S)CCC1 + ClCl (chlorine) ⇌ CC(Cl)OC1(S)CCC1 + Cl (hydrogen chloride),-141,-136
CCOC1(S)CCC1 + [H][H] (hydrogen) ⇌ CCOC(C)(S)CC,-140,-109
CCOC1(S)CCC1 + ClCl (chlorine) ⇌ CCOC1(S)CCC1Cl + Cl (hydrogen chloride),-130,-128
CCOC1(S)CCC1 + C (methane) ⇌ CC (ethane) + COC1(S)CCC1,24,21